**Calculated heats of reaction (isolated molecules, 298.15 K, ±0.5 kcal/mol)**

reaction: type | ΔH (kcal/mol)
- CCCCCSC + hydrogen peroxide, OO ⇌ CCCCCS(C)=O + water, O: oxidation of the sulfur atom with hydrogen peroxide | -53.0
- CCCCCSC + methane, C ⇌ ethane, CC + CCCCSC: exchange of groups with methane | 2.7
- CCCCCSC + chlorine, ClCl ⇌ CCC(Cl)CCSC + hydrogen chloride, Cl: chlorination of a saturated carbon | -32.7
- CCCCCSC + methane, C ⇌ pentane, CCCCC + dimethyl sulfide, CSC: exchange of groups with methane | 3.2